# Isomers (calculated, gas phase, 298.15 K)

## C2H4BrN (±0.6 kJ/mol)

| isomer | enthalpy above the lowest of these (kJ/mol) |
| --- | --- |
| C/N=C\Br | 0.0 |
| C/N=C/Br | 13.5 |

## C13H16S (±1 kJ/mol)

| isomer | enthalpy above the lowest of these (kJ/mol) |
| --- | --- |
| Cc1ccc([C@H]2C=CCC[C@@H]2S)cc1 | 0.0 |
| Cc1ccc([C@H]2C=CCC[C@H]2S)cc1 | 4.1 |

## C8H16O2 (±0.8 kJ/mol)

| isomer | enthalpy above the lowest of these (kJ/mol) |
| --- | --- |
| CCO[C@H]1COC[C@@H](C)C1 | 0.0 |
| CCO[C@H]1COC[C@H](C)C1 | 5.8 |

## C18H28N2O (±1.3 kJ/mol)

| isomer | enthalpy above the lowest of these (kJ/mol) |
| --- | --- |
| c1nc2c(o1)CC[C@H](C[C@H]1CCCC[C@@H]3CNCC[C@@H]31)C2 | 0.0 |
| c1nc2c(o1)CC[C@H](C[C@H]1CCCC[C@H]3CNCC[C@H]31)C2 | 8.8 |
| c1nc2c(o1)CC[C@H](C[C@@H]1CCCC[C@H]3CNCC[C@H]31)C2 | 10.2 |
| c1nc2c(o1)CC[C@H](C[C@H]1CCCC[C@@H]3CNCC[C@H]31)C2 | 11.7 |

## C15H21N (±1.1 kJ/mol)

| isomer | enthalpy above the lowest of these (kJ/mol) |
| --- | --- |
| c1ccc(C[C@H]2CN[C@H]3CCCC[C@H]23)cc1 | 0.0 |
| c1ccc(C[C@H]2CN[C@@H]3CCCC[C@H]23)cc1 | 0.5 |
| c1ccc(C[C@H]2CN[C@H]3CCCC[C@@H]23)cc1 | 4.9 |
| c1ccc(C[C@H]2CN[C@@H]3CCCC[C@@H]23)cc1 | 7.6 |

## C10H9NO4 (±3 kJ/mol)

| isomer | enthalpy above the lowest of these (kJ/mol) |
| --- | --- |
| COC(=O)c1cc(C=O)cc(C(N)=O)c1 | 0.0 |
| NC(=O)COC(=O)c1cccc(C=O)c1 | 5.9 |
| COC(=O)[C@H]1Cc2cnc(C(=O)O)cc21 | 101.2 |
| COC(=O)C(=O)CC(=O)c1ccncc1 | 118.9 |
| N#CCOC(=O)OCOc1ccccc1 | 129.5 |
| O=C1OCC[C@H]1c1ccc([N+](=O)[O-])cc1 | 296.9 |
| CC(=O)/C=C(\O)c1ccc([N+](=O)[O-])cc1 | 311.5 |
| COC(=O)/C=C/c1ccc([N+](=O)[O-])cc1 | 342.5 |
| O=CCCC(=O)c1ccc([N+](=O)[O-])cc1 | 346.3 |
| C=Cc1cccc(C(=O)OC[N+](=O)[O-])c1 | 349.4 |
| O=C/C=C/[C@H](O)c1ccc([N+](=O)[O-])cc1 | 411.6 |
| O=C[C@H](/C=C\Oc1ccccc1)[N+](=O)[O-] | 459.0 |

## C16H21N3O4S (±1.4 kJ/mol)

| isomer | enthalpy above the lowest of these (kJ/mol) |
| --- | --- |
| COC(=O)[C@H]1C[C@]1([C@H](C(=O)O)c1snc(C#N)c1CN)C(C)(C)C | 0.0 |
| COC(=O)[C@H]1C[C@]1([C@@H](C(=O)O)c1snc(C#N)c1CN)C(C)(C)C | 2.3 |
| COC(=O)[C@H]1C[C@@]1([C@H](C(=O)O)c1snc(C#N)c1CN)C(C)(C)C | 8.8 |
| COC(=O)[C@H]1C[C@@]1([C@@H](C(=O)O)c1snc(C#N)c1CN)C(C)(C)C | 11.3 |

## C5H10F2N2O (±1.9 kJ/mol)

| isomer | enthalpy above the lowest of these (kJ/mol) |
| --- | --- |
| NC[C@H](CC(N)=O)C(F)F | 0.0 |
| NCCN(C=O)CC(F)F | 62.4 |
| N[C@H]1OCNC[C@@H]1C(F)F | 79.3 |
| N=C(CC(F)F)OCCN | 94.8 |
| N=C(CCN)OCC(F)F | 97.3 |
| CO/C(CC(F)F)=N/CN | 120.0 |
| CO/C(CN)=N/CC(F)F | 133.4 |
| ON[C@H]1NCC[C@@H]1C(F)F | 219.4 |
| NC[C@H]1CCN(C(F)F)O1 | 227.5 |
| ONCN1C[C@H](F)[C@@H](F)C1 | 280.2 |
| CN(C)[C@H](CC(F)F)N=O | 325.3 |